**Calculated conformers (gas phase, atoms numbered as in the SMILES, hydrogens last, ±0.004 eV)**

**CO/C(CF)=N/CC(N)=O**

conformer,shape,energy above the lowest (eV)
1,C1-O2-C3-C4 176°; O2-C3-C4-F5 131°; C3-N6-C7-C8 -157°; N6-C7-C8-N9 -9°; C7-C8-N9-H18 1°,0.000
2,C1-O2-C3-C4 -174°; O2-C3-C4-F5 -156°; C3-N6-C7-C8 61°; N6-C7-C8-N9 171°; C7-C8-N9-H18 171°,0.079

**CO/C(CF)=N\CC(N)=O**

conformer,shape,energy above the lowest (eV)
1,C1-O2-C3-C4 1°; O2-C3-C4-F5 -61°; C3-N6-C7-C8 -178°; N6-C7-C8-N9 -1°; C7-C8-N9-H18 -180°,0.000
2,C1-O2-C3-C4 7°; O2-C3-C4-F5 -179°; C3-N6-C7-C8 178°; N6-C7-C8-N9 0°; C7-C8-N9-H18 0°,0.098
3,C1-O2-C3-C4 2°; O2-C3-C4-F5 180°; C3-N6-C7-C8 177°; N6-C7-C8-N9 1°; C7-C8-N9-H18 0°,0.098

**CO/C(CF)=N\CC1CCC1**

conformer,shape,energy above the lowest (eV)
1,C1-O2-C3-C4 2°; O2-C3-C4-F5 -60°; C3-N6-C7-C8 -176°; N6-C7-C8-C9 53°,0.000
2,C1-O2-C3-C4 1°; O2-C3-C4-F5 -60°; C3-N6-C7-C8 101°; N6-C7-C8-C9 -73°,0.015
3,C1-O2-C3-C4 -16°; O2-C3-C4-F5 -58°; C3-N6-C7-C8 89°; N6-C7-C8-C9 169°,0.016